# Enthalpies of isomers, computed (gas phase, 298.15 K)

## C11H13NO (±2 kJ/mol)

isomer: relative enthalpy (kJ/mol)
CCC(=O)/N=C/c1ccc(C)cc1: 0.0
C/C=N/C(=O)Cc1ccc(C)cc1: 12.8
C=CCNC(=O)Cc1ccccc1: 15.0
C=CCC(=O)NCc1ccccc1: 16.9
CC(=O)/C=N/CCc1ccccc1: 52.7
CC(=O)C/N=C/Cc1ccccc1: 57.0
CC(=O)C/C=N/Cc1ccccc1: 58.3
NCC(=O)/C=C/Cc1ccccc1: 60.0
C=C(C)CC(=O)Cc1ccncc1: 63.4
NC/C=C/C(=O)Cc1ccccc1: 65.1
O=C(Cc1ccncc1)CC1CC1: 104.4
C=CC/N=C/c1ccc(OC)cc1: 148.0

## C18H23N3OS (±4 kJ/mol)

CC(C)[C@@]12CSCC[C@@H]1[C@@H](NC(=O)c1ccc(C#N)cc1N)C2: 0.0
c1cc(CS[C@@H]2CCO[C@@H]3CCNCC[C@@H]32)c2cncnc2c1: 56.5

## C6H9FN2O3 (±0.9 kJ/mol)

CC(=O)N/C=N\OC(=O)CCF: 0.0
CC(=O)N/C=N/OC(=O)CCF: 11.5

## C6H12N2O2 (±0.8 kJ/mol)

CN(C)C/C(O)=C/C(N)=O: 0.0
CN(C)C/C(O)=C\C(N)=O: 22.4

## C5H6O4S (±0.8 kJ/mol)

C[S@@](=O)C(=O)C(=O)[C@H]1CO1: 0.0
C[S@@](=O)C(=O)C(=O)[C@@H]1CO1: 0.5

## C4H9NO (±0.7 kJ/mol)

C/N=C(\C)OC: 0.0
C/N=C(/C)OC: 17.4

## C6H11OPS (±0.8 kJ/mol)

CP(C)[C@@H]1C=C1[S@@](C)=O: 0.0
CP(C)[C@@H]1C=C1[S@](C)=O: 3.3

## C12H10F2O (±1 kJ/mol)

C=C/C=C(/C(=O)C(F)F)c1ccccc1: 0.0
C=C/C=C(\C(=O)C(F)F)c1ccccc1: 10.4